**Reaction thermochemistry, computed (gas phase, 298.15 K, machine-learned potential, ±2 kJ/mol)**

reaction	type	reaction enthalpy (kJ/mol)	Gibbs energy of reaction (kJ/mol)
CC(C)(C)CC1CCO1 + ClCl = CC(C)(C)CC1(Cl)CCO1 + Cl	chlorination of a saturated carbon	-138.9	-133.3
CC(C)(C)CC1CCO1 + ClCl = CC(C)(C)CC1OCC1Cl + Cl	chlorination of a saturated carbon	-127.6	-124.9
CS(=O)(=O)CO[SiH3] + ClCl = CS(=O)(=O)C(Cl)O[SiH3] + Cl	chlorination of a saturated carbon	-113.9	-111.7
CS(=O)(=O)CO[SiH3] + ClCl = O=S(=O)(CCl)CO[SiH3] + Cl	chlorination of a saturated carbon	-94.6	-91.9
CC(O)=CO + Cl = CC(O)(Cl)CO	addition of hydrogen chloride to the C=C bond	-69.0	-21.1
CC(O)=CO + O = CC(O)C(O)O	addition of water to the C=C bond	-62.2	-12.7
CN(C=CF)CP(C)C + Br = CN(CC(F)Br)CP(C)C	addition of hydrogen bromide to the C=C bond	-62.2	-15.6
CN(C=CF)CP(C)C + Br = CN(CP(C)C)C(Br)CF	addition of hydrogen bromide to the C=C bond	-91.7	-46.8